# Calculated electron affinities of radicals (isolated molecules, 298.15 K, ±0.03 eV)

{"radical": "[CH2]C(=O)c1cccc(C(=O)OCO)c1", "anion": "[CH2-]C(=O)c1cccc(C(=O)OCO)c1", "electron_affinity_ev": 2.338}